Conformers, calculated (isolated molecules, atoms numbered as in the SMILES, hydrogens last, ±0.1 kcal/mol)

C=CC[C@@H](O)/C=C/C(C)(C)C:

conformer  shape                                                                                        relative energy (kcal/mol)
1          C1-C2-C3-C4 105°; C2-C3-C4-O5 -63°; C3-C4-O5-H18 49°; C3-C4-C6-C7 -127°; C6-C7-C8-C9 -2°     0.00
2          C1-C2-C3-C4 120°; C2-C3-C4-O5 62°; C3-C4-O5-H18 175°; C3-C4-C6-C7 122°; C6-C7-C8-C9 -122°    0.13
3          C1-C2-C3-C4 119°; C2-C3-C4-O5 171°; C3-C4-O5-H18 171°; C3-C4-C6-C7 123°; C6-C7-C8-C9 120°    0.25
4          C1-C2-C3-C4 -120°; C2-C3-C4-O5 -63°; C3-C4-O5-H18 172°; C3-C4-C6-C7 122°; C6-C7-C8-C9 -124°  0.26
5          C1-C2-C3-C4 125°; C2-C3-C4-O5 61°; C3-C4-O5-H18 68°; C3-C4-C6-C7 -130°; C6-C7-C8-C9 1°       1.40

C=CC[C@@H](O)/C=C\C(C)(C)C:

conformer  shape                                                                                       relative energy (kcal/mol)
1          C1-C2-C3-C4 -119°; C2-C3-C4-O5 174°; C3-C4-O5-H18 170°; C3-C4-C6-C7 127°; C6-C7-C8-C9 178°  0.00
2          C1-C2-C3-C4 110°; C2-C3-C4-O5 167°; C3-C4-O5-H18 171°; C3-C4-C6-C7 111°; C6-C7-C8-C9 7°     0.69
3          C1-C2-C3-C4 121°; C2-C3-C4-O5 61°; C3-C4-O5-H18 176°; C3-C4-C6-C7 107°; C6-C7-C8-C9 2°      0.78
4          C1-C2-C3-C4 105°; C2-C3-C4-O5 -64°; C3-C4-O5-H18 48°; C3-C4-C6-C7 87°; C6-C7-C8-C9 136°     0.95
5          C1-C2-C3-C4 14°; C2-C3-C4-O5 64°; C3-C4-O5-H18 -47°; C3-C4-C6-C7 103°; C6-C7-C8-C9 68°      1.08

C=CC[C@@H](O)/C=C\C1CCC1:

conformer  shape                                                                                       relative energy (kcal/mol)
1          C1-C2-C3-C4 -106°; C2-C3-C4-O5 61°; C3-C4-O5-H18 -46°; C3-C4-C6-C7 83°; C6-C7-C8-C9 138°    0.00
2          C1-C2-C3-C4 115°; C2-C3-C4-O5 168°; C3-C4-O5-H18 173°; C3-C4-C6-C7 106°; C6-C7-C8-C9 137°   0.37
3          C1-C2-C3-C4 121°; C2-C3-C4-O5 61°; C3-C4-O5-H18 176°; C3-C4-C6-C7 116°; C6-C7-C8-C9 128°    0.43
4          C1-C2-C3-C4 -112°; C2-C3-C4-O5 175°; C3-C4-O5-H18 174°; C3-C4-C6-C7 106°; C6-C7-C8-C9 140°  1.21
5          C1-C2-C3-C4 14°; C2-C3-C4-O5 63°; C3-C4-O5-H18 -48°; C3-C4-C6-C7 81°; C6-C7-C8-C9 139°      1.38

C=CC[C@@H](O)/C=C\CCl:

conformer  shape                                                                                        relative energy (kcal/mol)
1          C1-C2-C3-C4 -106°; C2-C3-C4-O5 61°; C3-C4-O5-H16 -44°; C3-C4-C6-C7 98°; C6-C7-C8-Cl9 -93°    0.00
2          C1-C2-C3-C4 112°; C2-C3-C4-O5 166°; C3-C4-O5-H16 176°; C3-C4-C6-C7 102°; C6-C7-C8-Cl9 121°   0.80
3          C1-C2-C3-C4 120°; C2-C3-C4-O5 62°; C3-C4-O5-H16 179°; C3-C4-C6-C7 121°; C6-C7-C8-Cl9 109°    0.89
4          C1-C2-C3-C4 117°; C2-C3-C4-O5 175°; C3-C4-O5-H16 175°; C3-C4-C6-C7 139°; C6-C7-C8-Cl9 97°    1.13
5          C1-C2-C3-C4 -122°; C2-C3-C4-O5 -62°; C3-C4-O5-H16 179°; C3-C4-C6-C7 118°; C6-C7-C8-Cl9 107°  1.27

C=CC[C@@H](O)/C=C\COC:

conformer  shape                                                                                                                       relative energy (kcal/mol)
1          C1-C2-C3-C4 -118°; C2-C3-C4-O5 177°; C3-C4-O5-H17 -178°; C3-C4-C6-C7 154°; C6-C7-C8-O9 60°; hydrogen bond O5-H···O9 2.08 Å  0.00
2          C1-C2-C3-C4 -123°; C2-C3-C4-O5 -61°; C3-C4-O5-H17 -177°; C3-C4-C6-C7 165°; C6-C7-C8-O9 67°; hydrogen bond O5-H···O9 1.96 Å  0.18
3          C1-C2-C3-C4 -120°; C2-C3-C4-O5 -64°; C3-C4-O5-H17 77°; C3-C4-C6-C7 -122°; C6-C7-C8-O9 57°; hydrogen bond O5-H···O9 1.85 Å   0.21
4          C1-C2-C3-C4 117°; C2-C3-C4-O5 170°; C3-C4-O5-H17 64°; C3-C4-C6-C7 -107°; C6-C7-C8-O9 51°; hydrogen bond O5-H···O9 1.86 Å    0.45
5          C1-C2-C3-C4 119°; C2-C3-C4-O5 166°; C3-C4-O5-H17 80°; C3-C4-C6-C7 -127°; C6-C7-C8-O9 66°; hydrogen bond O5-H···O9 1.88 Å    0.67

C=CC[C@@H](O)/C=C/F:

conformer  shape                                                                     relative energy (kcal/mol)
1          C1-C2-C3-C4 -107°; C2-C3-C4-O5 61°; C3-C4-O5-H15 -42°; C3-C4-C6-C7 120°   0.00
2          C1-C2-C3-C4 105°; C2-C3-C4-O5 -61°; C3-C4-O5-H15 43°; C3-C4-C6-C7 -129°   0.02
3          C1-C2-C3-C4 119°; C2-C3-C4-O5 62°; C3-C4-O5-H15 176°; C3-C4-C6-C7 124°    0.26
4          C1-C2-C3-C4 -119°; C2-C3-C4-O5 -63°; C3-C4-O5-H15 173°; C3-C4-C6-C7 126°  0.36
5          C1-C2-C3-C4 118°; C2-C3-C4-O5 171°; C3-C4-O5-H15 171°; C3-C4-C6-C7 126°   0.53